Computed conformers of CCO[C@H]1CC[C@H]2CC[C@@H](C(F)F)C[C@H]21 (isolated molecules, atoms numbered as in the SMILES, hydrogens last, machine-learned potential, ±0.4 kJ/mol):

conformer: shape | relative energy (kJ/mol)
- 1: C1-C2-O3-C4 179°; C2-O3-C4-C5 170°; C9-C10-C11-F12 -177°; C6 on C7 axial; C11 on C10 equatorial; C4 on C15 equatorial | 0.0
- 2: C1-C2-O3-C4 179°; C2-O3-C4-C5 71°; C9-C10-C11-F12 -59°; C6 on C7 axial; C11 on C10 equatorial; C4 on C15 equatorial | 2.1
- 3: C1-C2-O3-C4 176°; C2-O3-C4-C5 70°; C9-C10-C11-F12 -176°; C6 on C7 axial; C11 on C10 equatorial; C4 on C15 equatorial | 2.3
- 4: C1-C2-O3-C4 -79°; C2-O3-C4-C5 171°; C9-C10-C11-F12 -59°; C6 on C7 axial; C11 on C10 equatorial; C4 on C15 equatorial | 6.1
- 5: C1-C2-O3-C4 78°; C2-O3-C4-C5 149°; C9-C10-C11-F12 -59°; C6 on C7 axial; C11 on C10 equatorial; C4 on C15 equatorial | 9.0